Deprotonation enthalpies (calculated, isolated molecules, 298.15 K, machine-learned potential, ±2 kJ/mol)

**O=[N+]([O-])C1CCCC1C(F)(F)F**

ion formed: atom; deprotonation enthalpy (kJ/mol)
O=[N+]([O-])[C-]1CCCC1C(F)(F)F: C; 1453

**O=[N+]([O-])C1CCCC1S**

O=[N+]([O-])C1CCCC1[S-]: S; 1417
O=[N+]([O-])[C-]1CCCC1S: C; 1442

**O=[N+]([O-])C1CCCC1[N+](=O)[O-]**

O=[N+]([O-])[C-]1CCCC1[N+](=O)[O-]: C; 1419

**O=[N+]([O-])C1CCCC1c1ccccc1**

O=[N+]([O-])[C-]1CCCC1c1ccccc1: C; 1469

**O=[N+]([O-])NC1CCCC1Cl**

O=[N+]([O-])[N-]C1CCCC1Cl: N; 1400

**O=[N+]([O-])NC1CCCC1O**

O=[N+]([O-])[N-]C1CCCC1O: N; 1393

**OC1CCCC1C(F)(F)F**

[O-]C1CCCC1C(F)(F)F: O; 1529

**OC1CCCC1C1CC1**

[O-]C1CCCC1C1CC1: O; 1559

**OC1CCCC1Cc1ccccc1**

[O-]C1CCCC1Cc1ccccc1: O; 1535

**OC1CCCC1F**

[O-]C1CCCC1F: O; 1540

**OC1CCCC1c1ccccc1**

[O-]C1CCCC1c1ccccc1: O; 1541

**OCC1CCCC1CO**

[O-]CC1CCCC1CO: O; 1490